Computed isomers (gas phase, 298.15 K, ±0.3 kcal/mol)

C16H27N3O4:

isomer	relative enthalpy (kcal/mol)
C[C@H]1CC[C@H](/C=N\O)[C@H](NC(=O)N[C@H]2CC[C@H](C=O)[C@H]2C)OC1	4.4
C[C@H]1CC[C@H](/C=N/O)[C@H](NC(=O)N[C@H]2CC[C@@H](C=O)[C@@H]2C)OC1	1.8
C[C@H]1CC[C@H](/C=N/O)[C@@H](NC(=O)N[C@@H]2CC[C@H](C=O)[C@H]2C)OC1	1.1
C[C@H]1CC[C@H](/C=N/O)[C@H](NC(=O)N[C@H]2CC[C@H](C=O)[C@H]2C)OC1	0.0

C5H7ClO2:

isomer	relative enthalpy (kcal/mol)
CC(=O)C[C@H]1O[C@@H]1Cl	0.6
CC(=O)C[C@H]1O[C@H]1Cl	0.0